Reaction energies, computed (gas phase, 298.15 K, machine-learned potential, ±0.03 eV):

reaction,reaction enthalpy (eV),Gibbs energy of reaction (eV),log10 K
NC(=O)C1CCCC(C2CC2)N1 + [H][H] → CC(C)C1CCCC(C(N)=O)N1,-1.545,-1.196,20.2
NC(=O)C1CCCC(C2CC2)N1 + C → CC1CCCC(C2CC2)N1 + NC=O,0.393,0.292,-4.9
NC(=O)C1CCCC(C2CC2)N1 + [H][H] → CCCC1CCCC(C(N)=O)N1,-1.525,-1.191,20.1
NC(=O)C1CCCC(C2CC2)N1 + ClCl → NC(=O)C1CC(Cl)CC(C2CC2)N1 + Cl,-1.362,-1.339,22.6